Relaxed molecules, calculated positions (pm). Atoms in the order of the SMILES, hydrogens last

{"atoms": ["N", "N", "N", "C", "C", "C", "F", "F", "H", "H", "H"],
 "positions": [[-176.6, 343.2, 53.2], [-102.2, 265.3, 18.6], [-12.9, 191.9, -26.2], [-25.8, 55.7, 5.9], [64.7, -33.0, -35.3], [49.9, -176.2, -0.7], [158.7, -219.8, 68.7], [44.2, -252.0, -113.7], [-111.6, 26.1, 65.1], [150.4, -3.8, -94.2], [-38.8, -197.5, 58.7]]}

Bonds of each atom but hydrogen, with their lengths:
N1: N2 113.1
N2: N1 113.1, N3 124.0
N3: N2 124.0, C4 140.5
C4: N3 140.5, C5 133.2, H9 108.4
C5: C4 133.2, C6 148.1, H10 108.0
C6: C5 148.1, F7 136.2, F8 136.2, H11 108.9
F7: C6 136.2
F8: C6 136.2

Double bonds: N1=N2, N2=N3, C4=C5

C4=C5 E: N3 and C6 on opposite sides

SMILES: [N-]=[N+]=N/C=C/C(F)F

{"atoms": ["C", "S", "O", "O", "C", "O", "C", "C", "C", "O", "O", "H", "H", "H", "H", "H", "H", "H", "H", "H", "H"],
 "positions": [[199.4, -142.4, -197.4], [29.3, -107.4, -228.2], [12.5, -73.8, -366.5], [-48.7, -212.3, -168.9], [1.1, 43.0, -133.8], [24.2, 26.2, 2.1], [-85.0, -30.4, 75.2], [-70.1, 16.0, 217.7], [-94.0, 164.1, 229.9], [-157.3, 231.1, 152.7], [-37.9, 214.7, 341.5], [219.3, -237.9, -245.4], [214.6, -149.4, -90.1], [260.5, -64.1, -241.4], [-101.6, 72.1, -157.3], [70.3, 117.8, -172.3], [-179.1, 5.5, 33.2], [-82.5, -139.0, 68.0], [-143.2, -34.5, 281.2], [28.6, -8.2, 256.7], [-60.6, 308.5, 343.2]]}

Bonds of each atom but hydrogen, with their lengths:
C1: S2 176.4, H12 108.7, H13 108.6, H14 108.6
S2: C1 176.4, O3 143.3, O4 143.5, C5 179.8
O3: S2 143.3
O4: S2 143.5
C5: S2 179.8, O6 138.9, H15 109.3, H16 108.9
O6: C5 138.9, C7 143.1
C7: O6 143.1, C8 150.6, H17 109.1, H18 108.9
C8: C7 150.6, C9 150.5, H19 109.2, H20 108.9
C9: C8 150.5, O10 120.2, O11 134.8
O10: C9 120.2
O11: C9 134.8, H21 96.5

Double bonds: S2=O3, S2=O4, C9=O10

SMILES: CS(=O)(=O)COCCC(=O)O

{"atoms": ["N", "C", "C", "C", "O", "C", "F", "F", "F", "C", "C", "C", "C", "O", "H", "H", "H", "H", "H", "H"],
 "positions": [[13.1, -220.2, -223.4], [13.1, -120.7, -164.6], [10.9, 3.9, -87.5], [113.3, -0.5, 25.5], [242.1, -5.0, -36.4], [343.7, -31.6, 47.1], [456.0, -26.6, -21.4], [333.1, -152.5, 103.0], [350.9, 56.6, 147.6], [-126.2, 27.2, -33.1], [-238.8, -47.8, -27.0], [-336.1, 32.9, 40.5], [-274.6, 149.9, 69.7], [-145.7, 148.5, 25.5], [38.2, 85.6, -154.7], [104.2, 89.5, 85.9], [97.7, -88.8, 87.2], [-250.7, -147.1, -66.4], [-437.9, 7.0, 63.5], [-306.1, 240.0, 118.9]]}

Bonds of each atom but hydrogen, with their lengths:
N1: C2 115.6
C2: N1 115.6, C3 146.5
C3: C2 146.5, C4 152.6, C10 149.3, H15 109.3
C4: C3 152.6, O5 143.0, H16 108.8, H17 108.8
O5: C4 143.0, C6 134.2
C6: O5 134.2, F7 131.6, F8 133.6, F9 133.9
F7: C6 131.6
F8: C6 133.6
F9: C6 133.9
C10: C3 149.3, C11 135.4, O14 136.1
C11: C10 135.4, C12 143.3, H18 107.5
C12: C11 143.3, C13 135.4, H19 107.5
C13: C12 135.4, O14 136.3, H20 107.4
O14: C10 136.1, C13 136.3

Triple bond: N1#C2
Aromatic bonds: C10:C11, C10:O14, C11:C12, C12:C13, C13:O14

C3 [C@H]: H15, C4, C10 anticlockwise seen from C2

SMILES: N#C[C@H](COC(F)(F)F)c1ccco1

{"atoms": ["C", "C", "C", "O", "C", "C", "C", "C", "C", "C", "O", "N", "C", "C", "H", "H", "H", "H", "H", "H", "H", "H", "H", "H", "H", "H", "H", "H", "H"],
 "positions": [[143.0, 65.0, -254.3], [121.0, -34.7, -169.1], [-16.9, -74.5, -124.3], [-10.3, -126.3, 10.7], [0.7, -37.5, 111.8], [18.2, 95.3, 103.0], [25.4, 180.0, 219.8], [45.5, 314.1, 233.3], [42.9, 341.5, 373.9], [21.4, 222.6, 434.8], [10.4, 122.8, 342.7], [-76.6, -172.5, -209.1], [-213.9, -201.7, -170.9], [1.3, -294.5, -223.9], [242.9, 90.7, -286.3], [61.2, 122.9, -295.1], [203.1, -91.9, -127.7], [-83.1, 12.5, -122.7], [-7.0, -86.6, 207.8], [30.3, 145.4, 8.1], [60.5, 383.8, 153.0], [55.3, 436.6, 422.5], [11.7, 192.9, 537.4], [-220.9, -255.1, -75.5], [-259.7, -262.7, -248.5], [-269.8, -108.6, -162.7], [-47.9, -358.1, -297.2], [100.7, -270.9, -261.1], [10.6, -350.4, -130.1]]}

Bonds of each atom but hydrogen, with their lengths:
C1: C2 133.0, H15 108.0, H16 108.2
C2: C1 133.0, C3 150.4, H17 108.3
C3: C2 150.4, O4 144.7, N12 142.7, H18 109.3
O4: C3 144.7, C5 135.0
C5: O4 135.0, C6 134.2, H19 108.1
C6: C5 134.2, C7 144.5, H20 108.0
C7: C6 144.5, C8 136.3, O11 136.4
C8: C7 136.3, C9 143.3, H21 107.4
C9: C8 143.3, C10 135.3, H22 107.5
C10: C9 135.3, O11 136.2, H23 107.3
O11: C7 136.4, C10 136.2
N12: C3 142.7, C13 145.5, C14 145.5
C13: N12 145.5, H24 109.6, H25 108.8, H26 108.9
C14: N12 145.5, H27 108.8, H28 108.7, H29 109.6

Double bonds: C1=C2, C5=C6
Aromatic bonds: C7:C8, C7:O11, C8:C9, C9:C10, C10:O11

C3 [C@H]: H18, O4, N12 anticlockwise seen from C2
C5=C6 E: O4 and C7 on opposite sides

SMILES: C=C[C@H](O/C=C/c1ccco1)N(C)C